A relaxed molecule: computed positions (Å); atoms in the order of the SMILES, hydrogens last

**C=C(C)/C=C/C=C\C=C/[Si](C)(C)C**

33
C=C(C)/C=C/C=C\C=C/[Si](C)(C)C
C 0.525 4.226 -4.269
C 0.027 3.604 -3.187
C -1.140 4.165 -2.429
C 0.624 2.356 -2.732
C 0.211 1.645 -1.663
C 0.846 0.411 -1.262
C 0.499 -0.365 -0.209
C -0.578 -0.101 0.723
C -0.903 -0.896 1.766
Si -0.102 -2.501 2.300
C 1.695 -2.239 2.742
C -0.241 -3.797 0.959
C -1.031 -3.080 3.814
H 1.365 3.816 -4.810
H 0.101 5.153 -4.629
H -1.972 3.460 -2.415
H -0.869 4.368 -1.392
H -1.482 5.092 -2.881
H 1.464 1.987 -3.311
H -0.626 2.006 -1.080
H 1.679 0.087 -1.876
H 1.078 -1.265 -0.043
H -1.155 0.802 0.559
H -1.740 -0.554 2.371
H 1.799 -1.466 3.504
H 2.131 -3.159 3.136
H 2.288 -1.932 1.879
H 0.301 -3.510 0.057
H -1.284 -3.956 0.681
H 0.164 -4.750 1.303
H -0.624 -4.020 4.189
H -2.086 -3.238 3.590
H -0.965 -2.344 4.617

Bonds of each atom but hydrogen, with their lengths:
C1: C2 1.344, H14 1.080, H15 1.081
C2: C1 1.344, C3 1.500, C4 1.456
C3: C2 1.500, H16 1.091, H17 1.091, H18 1.087
C4: C2 1.456, C5 1.349, H19 1.085
C5: C4 1.349, C6 1.445, H20 1.082
C6: C5 1.445, C7 1.353, H21 1.084
C7: C6 1.353, C8 1.449, H22 1.083
C8: C7 1.449, C9 1.351, H23 1.084
C9: C8 1.351, Si10 1.872, H24 1.088
Si10: C9 1.872, C11 1.869, C12 1.870, C13 1.868
C11: Si10 1.869, H25 1.090, H26 1.092, H27 1.091
C12: Si10 1.870, H28 1.091, H29 1.091, H30 1.091
C13: Si10 1.868, H31 1.091, H32 1.090, H33 1.091